## Calculated conformers (gas phase, atoms numbered as in the SMILES, hydrogens last, ±0.4 kJ/mol)

### CC(C)[C@H]1CO[C@H](N)C1

conformer: shape | ΔE (kJ/mol)
1: C1-C2-C4-C5 60°; O6-C7-N8-H21 56° | 0.0
2: C1-C2-C4-C5 -62°; O6-C7-N8-H21 -60° | 4.5
3: C1-C2-C4-C5 70°; O6-C7-N8-H21 60° | 4.8
4: C1-C2-C4-C5 -54°; O6-C7-N8-H21 56° | 5.0
5: C1-C2-C4-C5 -175°; O6-C7-N8-H21 62° | 6.2

### CC(C)[C@H]1CO[C@H](N=[N+]=[N-])C1

1: C1-C2-C4-C5 60°; O6-C7-N8-N9 56° | 0.0
2: C1-C2-C4-C5 177°; O6-C7-N8-N9 59° | 5.9
3: C1-C2-C4-C5 -68°; O6-C7-N8-N9 58° | 6.4
4: C1-C2-C4-C5 -64°; O6-C7-N8-N9 56° | 7.0

### CC(C)[C@H]1CO[C@H](OP(=O)(O)O)C1

1: C1-C2-C4-C5 61°; O6-C7-O8-P9 67°; C7-O8-P9-O10 58°; O8-P9-O11-H25 -114°; O8-P9-O12-H26 42°; hydrogen bond O12-H···O6 1.98 Å | 0.0
2: C1-C2-C4-C5 -178°; O6-C7-O8-P9 -3°; C7-O8-P9-O10 -68°; O8-P9-O11-H25 -68°; O8-P9-O12-H26 -58°; hydrogen bond O11-H···O6 2.16 Å | 4.2
3: C1-C2-C4-C5 -66°; O6-C7-O8-P9 67°; C7-O8-P9-O10 57°; O8-P9-O11-H25 42°; O8-P9-O12-H26 -114°; hydrogen bond O11-H···O6 1.98 Å | 7.0
4: C1-C2-C4-C5 167°; O6-C7-O8-P9 67°; C7-O8-P9-O10 53°; O8-P9-O11-H25 48°; O8-P9-O12-H26 67°; hydrogen bond O11-H···O6 2.05 Å | 12.2

### CC(C)[C@H]1CO[C@@H](OS(C)(=O)=O)C1

1: C1-C2-C4-C5 58°; O6-C7-O8-S9 -77°; C7-O8-S9-C10 84° | 0.0
2: C1-C2-C4-C5 65°; O6-C7-O8-S9 -80°; C7-O8-S9-C10 84° | 5.0
3: C1-C2-C4-C5 59°; O6-C7-O8-S9 48°; C7-O8-S9-C10 -86° | 8.0
4: C1-C2-C4-C5 72°; O6-C7-O8-S9 -76°; C7-O8-S9-C10 86° | 13.3
5: C1-C2-C4-C5 62°; O6-C7-O8-S9 -59°; C7-O8-S9-C10 -151° | 13.8

### CC(C)[C@H]1CO[C@H](P(=O)(O)O)C1

1: C1-C2-C4-C5 60°; O6-C7-P8-O9 -84°; C7-P8-O10-H24 -43°; C7-P8-O11-H25 131°; hydrogen bond O10-H···O6 2.20 Å | 0.0
2: C1-C2-C4-C5 60°; O6-C7-P8-O9 166°; C7-P8-O10-H24 -137°; C7-P8-O11-H25 -37°; hydrogen bond O11-H···O6 2.18 Å | 2.3
3: C1-C2-C4-C5 -177°; O6-C7-P8-O9 -147°; C7-P8-O10-H24 136°; C7-P8-O11-H25 24°; hydrogen bond O11-H···O6 2.00 Å | 6.7
4: C1-C2-C4-C5 70°; O6-C7-P8-O9 172°; C7-P8-O10-H24 -40°; C7-P8-O11-H25 -142°; hydrogen bond O10-H···O6 2.27 Å | 8.1

### CC(C)[C@H]1CO[C@@H](P(=O)(O)O)C1

1: C1-C2-C4-C5 59°; O6-C7-P8-O9 76°; C7-P8-O10-H24 -131°; C7-P8-O11-H25 50° | 0.0
2: C1-C2-C4-C5 -177°; O6-C7-P8-O9 -170°; C7-P8-O10-H24 140°; C7-P8-O11-H25 40°; hydrogen bond O11-H···O6 2.25 Å | 1.3
3: C1-C2-C4-C5 60°; O6-C7-P8-O9 162°; C7-P8-O10-H24 -39°; C7-P8-O11-H25 -144°; hydrogen bond O10-H···O6 2.18 Å | 4.1
4: C1-C2-C4-C5 71°; O6-C7-P8-O9 88°; C7-P8-O10-H24 41°; C7-P8-O11-H25 -130°; hydrogen bond O10-H···O6 2.17 Å | 5.6
5: C1-C2-C4-C5 176°; O6-C7-P8-O9 -171°; C7-P8-O10-H24 140°; C7-P8-O11-H25 40°; hydrogen bond O11-H···O6 2.27 Å | 7.9